Proton affinities (calculated, isolated molecules, 298.15 K, ±2 kJ/mol)

CC(=O)CC=CCC(N)=O

ion formed: atom; proton affinity (kJ/mol)
CC(=O)CC=CCC(N)=[OH+]: O; 942.4

CC(=O)CC=CCCN

CC(=O)CC=CCC[NH3+]: N; 985.7

CC(=O)CC=CCCc1ccccc1

CC(=[OH+])CC=CCCc1ccccc1: O; 881.5